**Isomers, calculated (isolated molecules, 298.15 K)**

C8H11NO2 (±0.9 kJ/mol)

| isomer | relative enthalpy (kJ/mol) |
| --- | --- |
| C#CC/C(=N/C[C@H]1CO1)OC | 20 |
| C#CC/C(=N\C[C@H]1CO1)OC | 0 |

C7H11NO3 (±0.9 kJ/mol)

| isomer | relative enthalpy (kJ/mol) |
| --- | --- |
| C=CO[C@H](/C=C\[N+](=O)[O-])CC | 5 |
| C=CO[C@H](/C=C/[N+](=O)[O-])CC | 0 |

C7H10O3S (±0.9 kJ/mol)

| isomer | relative enthalpy (kJ/mol) |
| --- | --- |
| C=CO[C@H](S)/C=C/OC(C)=O | 1 |
| C=CO[C@H](S)/C=C\OC(C)=O | 0 |

C13H18N2 (±3 kJ/mol)

| isomer | relative enthalpy (kJ/mol) |
| --- | --- |
| C=C[C@H](N)C[C@H](C=C)c1ccc(N)cc1 | 86 |
| CN(C)[C@H]1C=CCC[C@@H]1c1ccncc1 | 78 |
| NC[C@H]1C=CCC[C@@H]1c1ccc(N)cc1 | 0 |

C9H9BBrN5O3S (±1.3 kJ/mol)

| isomer | relative enthalpy (kJ/mol) |
| --- | --- |
| O/N=C\[C@H](OB(O)c1cc(Br)cnn1)Sc1cc[nH]n1 | 8 |
| O/N=C/[C@H](OB(O)c1cc(Br)cnn1)Sc1cc[nH]n1 | 0 |

C8H10O2 (±0.8 kJ/mol)

| isomer | relative enthalpy (kJ/mol) |
| --- | --- |
| CC(=O)C/C=C\C=C/C=O | 18 |
| CC(=O)C/C=C/C=C\C=O | 11 |
| CC(=O)C/C=C\C=C\C=O | 7 |
| CC(=O)C/C=C/C=C/C=O | 0 |